## Bond lengths and angles of O=CC[C@H](S)C[C@H]1CO1, calculated (isolated molecules, atoms numbered as in the SMILES, hydrogens last)

bond	length (Å)
O1=C2	1.207
C2-C3	1.504
C3-C4	1.524
C4-S5	1.825
C4-C6	1.530
C6-C7	1.499
C7-C8	1.461
C8-O9	1.430
O9-C7	1.439

angle	value (degrees)
O1-C2-C3	124.4
C2-C3-C4	113.5
C3-C4-S5	106.2
C3-C4-C6	112.9
S5-C4-C6	112.4
C4-C6-C7	113.8
C6-C7-C8	121.0
C6-C7-O9	115.5
C8-C7-O9	59.1
C7-C8-O9	59.7
C8-O9-C7	61.2